# Computed deprotonation enthalpies (isolated molecules, 298.15 K, ±0.5 kcal/mol)

## CCCC(C(C)=O)C(=O)NCOC

ion formed,atom,deprotonation enthalpy (kcal/mol)
CCC[C-](C(C)=O)C(=O)NCOC,C,338.2
[CH2-]C(=O)C(CCC)C(=O)NCOC,C,348.7
CCCC(C(C)=O)C(=O)[N-]COC,N,349.3

## CN=CCC#N

ion formed,atom,deprotonation enthalpy (kcal/mol)
CN=C[CH-]C#N,C,344.9

## CC(CCO)OC(=O)CCO

ion formed,atom,deprotonation enthalpy (kcal/mol)
CC(CCO)OC(=O)[CH-]CO,C,351.6
CC(CCO)OC(=O)CC[O-],O,353.5

## NCCNCC=O

ion formed,atom,deprotonation enthalpy (kcal/mol)
NCCN[CH-]C=O,C,354.2
NCC[N-]CC=O,N,373.1
[NH-]CCNCC=O,N,384.2

## c1ccc(-c2cnn[nH]2)cc1

ion formed,atom,deprotonation enthalpy (kcal/mol)
c1ccc(-c2cnn[n-]2)cc1,N,334.9

## CC(=O)NCNC(C)=O

ion formed,atom,deprotonation enthalpy (kcal/mol)
CC(=O)[N-]CNC(C)=O,N,350.9
[CH2-]C(=O)NCNC(C)=O,C,367.3

## O=C=CB(O)O

ion formed,atom,deprotonation enthalpy (kcal/mol)
O=C=CB([O-])O,O,352.3

## CS(=O)(=O)C=CC(=O)OO

ion formed,atom,deprotonation enthalpy (kcal/mol)
CS(=O)(=O)C=CC(=O)O[O-],O,342.7
[CH2-]S(=O)(=O)C=CC(=O)OO,C,349.1